Conformers (calculated, isolated molecules, atoms numbered as in the SMILES, hydrogens last, ±0.1 kcal/mol):

CO/C(CNC(C)=O)=N\CC1CC1:

conformer: shape | energy above the lowest (kcal/mol)
1: C1-O2-C3-C4 6°; O2-C3-C4-N5 179°; C3-C4-N5-C6 -180°; C4-N5-C6-C7 179°; C3-N9-C10-C11 -83° | 0.00
2: C1-O2-C3-C4 6°; O2-C3-C4-N5 180°; C3-C4-N5-C6 175°; C4-N5-C6-C7 -178°; C3-N9-C10-C11 -82° | 0.00
3: C1-O2-C3-C4 -2°; O2-C3-C4-N5 -180°; C3-C4-N5-C6 178°; C4-N5-C6-C7 -179°; C3-N9-C10-C11 -172° | 0.09
4: C1-O2-C3-C4 25°; O2-C3-C4-N5 -144°; C3-C4-N5-C6 73°; C4-N5-C6-C7 -166°; C3-N9-C10-C11 164° | 1.86
5: C1-O2-C3-C4 -2°; O2-C3-C4-N5 118°; C3-C4-N5-C6 -86°; C4-N5-C6-C7 169°; C3-N9-C10-C11 -81° | 2.56

CO/C(CNC(C)=O)=N/C[C@H]1CO1:

1: C1-O2-C3-C4 -178°; O2-C3-C4-N5 -118°; C3-C4-N5-C6 -169°; C4-N5-C6-C7 176°; C3-N9-C10-C11 -108°; hydrogen bond N5-H···O13 1.97 Å | 0.00
2: C1-O2-C3-C4 -178°; O2-C3-C4-N5 -122°; C3-C4-N5-C6 -151°; C4-N5-C6-C7 174°; C3-N9-C10-C11 -108°; hydrogen bond N5-H···O13 2.02 Å | 0.06
3: C1-O2-C3-C4 -177°; O2-C3-C4-N5 64°; C3-C4-N5-C6 85°; C4-N5-C6-C7 -172°; C3-N9-C10-C11 -84° | 0.76
4: C1-O2-C3-C4 177°; O2-C3-C4-N5 -65°; C3-C4-N5-C6 -87°; C4-N5-C6-C7 171°; C3-N9-C10-C11 -134° | 2.01
5: C1-O2-C3-C4 178°; O2-C3-C4-N5 -63°; C3-C4-N5-C6 -83°; C4-N5-C6-C7 173°; C3-N9-C10-C11 178° | 3.22